**Bond strengths of COCCSC, computed (isolated molecules, 298.15 K, ±0.018 eV)**

bond	radicals formed	bond dissociation enthalpy (eV)
C-S	COCC[S] + methyl radical, [CH3]	3.178
C-S	[CH2]COC + C[S]	3.180
C-C	[CH2]OC + [CH2]SC	3.414
C-O	methyl radical, [CH3] + CSCC[O]	3.616
C-O	methoxy radical, C[O] + [CH2]CSC	3.676
C-H	COC[CH]SC + hydrogen atom, [H]	4.017
C-H	CO[CH]CSC + hydrogen atom, [H]	4.048
C-H	[CH2]SCCOC + hydrogen atom, [H]	4.055
C-H	[CH2]OCCSC + hydrogen atom, [H]	4.182